# Computed geometry (isolated molecules, Å, at the energy minimum)

## COc1ccc(/C=C/C=C/C=O)cc1, C12H12O2

Rotational constants (GHz): 4.084, 0.182, 0.175

26
COc1ccc(/C=C/C=C/C=O)cc1 C12H12O2
H 1.7982 -0.7317 1.4296
C -2.4659 -2.5984 -0.1361
H 4.3044 4.5011 0.2993
H -0.1153 -1.9483 0.8528
C -0.0674 1.1454 -0.6714
C -0.5314 -1.1558 0.2380
C 0.2923 0.0401 0.1186
C -4.3320 -4.1411 -0.4123
C 3.8891 3.5263 0.5298
H -0.9901 1.1322 -1.2340
C 1.9468 2.3068 -0.0375
C 2.3274 1.2240 0.7477
C 0.7424 2.2579 -0.7497
C -3.6744 -2.8639 -0.6698
C -1.7371 -1.3703 -0.3255
H -2.2034 -0.6126 -0.9435
H 0.4690 3.1082 -1.3577
H -1.9982 -3.3579 0.4847
H 4.5826 2.7484 0.2070
H -3.7634 -4.8371 0.2325
C 1.4973 0.1072 0.8153
H 3.7252 3.4448 1.6053
O -5.4187 -4.4534 -0.8518
H -4.1951 -2.1513 -1.2967
O 2.6669 3.4460 -0.1799
H 3.2507 1.2331 1.3053

## COc1ccc(/C=C/C=C\C=O)cc1, C12H12O2

Rotational constants (GHz): 2.359, 0.237, 0.216

26
COc1ccc(/C=C/C=C\C=O)cc1 C12H12O2
C 0.4203 -2.7211 2.5111
H -0.4281 -3.3637 2.2968
H -2.2319 1.0754 -2.7577
C 1.2450 -3.0990 3.5153
O -0.3975 3.0939 -2.7952
H 2.9603 -2.8547 4.8191
C -1.3736 -0.0419 -1.1455
C 2.4395 -2.3795 3.9701
C -0.3618 -0.1556 -0.1942
H 1.0249 -4.0123 4.0524
H 1.3755 -0.8894 1.8729
H 1.4220 0.7977 0.5635
H -1.4289 2.3891 -4.4524
C 0.6200 0.8500 -0.1594
H 1.3326 2.6867 -1.0121
C 0.5799 1.9121 -1.0368
H -2.4068 3.2958 -3.2707
C 0.5415 -1.5480 1.6847
C -1.4296 1.0261 -2.0383
H -2.1404 -0.8046 -1.1928
C -0.3608 -1.2942 0.7131
O 2.8767 -1.3456 3.5019
H -1.1762 -1.9997 0.5785
C -0.4476 2.0091 -1.9828
C -1.4306 3.2265 -3.7530
H -1.2246 4.1467 -4.2885

## COc1ccc(/C=C\C=C/C=O)cc1, C12H12O2

Rotational constants (GHz): 1.844, 0.247, 0.222

26
COc1ccc(/C=C\C=C/C=O)cc1 C12H12O2
H -2.0884 -2.2418 -0.0777
H -1.9255 -1.5529 -4.4276
H -0.6082 0.7990 -1.7347
C -1.0365 0.0566 -2.3968
H -2.0725 -1.0290 2.1285
C 0.9240 0.4951 2.5132
C -1.4941 -1.4147 -0.4498
H 3.2429 2.0468 4.1576
H -0.5775 1.2374 -4.0867
C -1.0988 -0.6362 1.8666
C -1.6315 -1.0994 -1.7545
H -2.2822 -1.7284 -2.3458
O 1.5980 1.0863 3.5304
H 1.0383 -0.4083 -0.7405
H -0.6942 0.0916 3.8492
C -1.0050 0.3126 -3.7225
C 2.8735 1.6215 3.2310
H 3.5578 0.8436 2.8890
H 2.8031 2.4026 2.4724
C 0.6301 -0.2702 0.2508
C 1.4140 0.3545 1.2184
C -0.3379 -0.0126 2.8348
C -1.5083 -0.5891 -4.7590
H 2.3975 0.7083 0.9514
O -1.4757 -0.3172 -5.9424
C -0.6430 -0.7562 0.5447

## COc1ccc(/C=C\C=C\C=O)cc1, C12H12O2

Rotational constants (GHz): 1.512, 0.259, 0.229

26
COc1ccc(/C=C\C=C\C=O)cc1 C12H12O2
H -1.3939 1.1357 -4.6418
H 2.2832 1.5416 0.7913
H -0.6981 -0.4109 -2.0795
H 0.9124 2.8303 -0.8829
C 0.2847 -0.6790 2.3712
C -0.8107 0.2344 0.4297
C -1.8770 -0.9723 -4.3464
H 1.0089 -2.3609 5.0430
C 1.4082 0.0985 2.1023
H 2.2761 0.0672 2.7422
C -0.1256 1.6801 -2.2704
H -1.7779 -1.7818 -3.5996
H 1.5079 -0.6782 4.7656
C 1.2863 -1.6338 4.2879
C 0.3826 1.8973 -1.0397
H -1.6963 0.3157 -0.1847
C -1.3186 0.3151 -3.9392
O -2.4165 -1.1764 -5.4134
H -1.7052 -1.1807 1.7796
C 1.4083 0.9365 0.9912
C -0.7400 0.4550 -2.7313
H 2.1687 -1.9852 3.7508
C 0.3207 1.0046 0.1215
H -0.0286 2.4702 -3.0054
O 0.1713 -1.5276 3.4230
C -0.8307 -0.5954 1.5348